Proton affinities (calculated, gas phase, 298.15 K, ±0.5 kcal/mol)

COCC(=O)C=CCBr

| ion formed | atom | proton affinity (kcal/mol) |
| --- | --- | --- |
| COCC(=[OH+])C=CCBr | O | 208.4 |

CC(=O)N=Cc1ccc(F)cc1

| ion formed | atom | proton affinity (kcal/mol) |
| --- | --- | --- |
| CC(=O)[NH+]=Cc1ccc(F)cc1 | N | 219.9 |
| CC(=[OH+])N=Cc1ccc(F)cc1 | O | 208.9 |

COc1ccc2ccc(C=O)nc2c1

| ion formed | atom | proton affinity (kcal/mol) |
| --- | --- | --- |
| COc1ccc2ccc(C=O)[nH+]c2c1 | N | 227.6 |
| COc1ccc2ccc(C=[OH+])nc2c1 | O | 207.7 |
| C[OH+]c1ccc2ccc(C=O)nc2c1 | O | 182.3 |

COC1CCCC(C(C)C)C1

| ion formed | atom | proton affinity (kcal/mol) |
| --- | --- | --- |
| C[OH+]C1CCCC(C(C)C)C1 | O | 201.6 |

COC(=O)CNC(=O)CSC

| ion formed | atom | proton affinity (kcal/mol) |
| --- | --- | --- |
| COC(=O)CNC(=[OH+])CSC | O | 217.0 |
| COC(=O)CNC(=O)C[SH+]C | S | 206.4 |

CC(C)(C)CC(=O)Nc1cncnc1C(=O)O

| ion formed | atom | proton affinity (kcal/mol) |
| --- | --- | --- |
| CC(C)(C)CC(=O)Nc1c[nH+]cnc1C(=O)O | N | 212.5 |
| CC(C)(C)CC(=O)Nc1cnc[nH+]c1C(=O)O | N | 211.4 |
| CC(C)(C)CC(=[OH+])Nc1cncnc1C(=O)O | O | 208.6 |